Computed bonds broken and formed (isolated molecules, 298.15 K, bond dissociation enthalpies in kcal/mol, from a machine-learned potential, ±0.5 kcal/mol)

CC(=O)Oc1cccc(S(=O)(=O)NCC=O)c1 + hydrogen peroxide (OO) → water (O) + CC(=O)Oc1cccc(S(=O)(=O)NCC(=O)O)c1
Broken: H-C in CC(=O)Oc1cccc(S(=O)(=O)NCC=O)c1 91.9, O-O in hydrogen peroxide (OO) 50.1
Formed: H-O in water (O) 118.6, C-O in CC(=O)Oc1cccc(S(=O)(=O)NCC(=O)O)c1 112.3
ΔH = 142.0 - 230.9 = -88.9 kcal/mol

CC(=O)SCN(C)C + water (O) → methanol (CO) + CN(C)CSC=O
Broken: C-C in CC(=O)SCN(C)C 82.9, O-H in water (O) 118.6
Formed: C-O in methanol (CO) 91.8, C-H in CN(C)CSC=O 87.7
ΔH = 201.5 - 179.5 = 22.0 kcal/mol

CC=CC(C)=O + hydrogen sulfide (S) → CC=CC(=O)CS + hydrogen ([H][H])
Broken: C-H in CC=CC(C)=O 96.2, S-H in hydrogen sulfide (S) 90.9
Formed: C-S in CC=CC(=O)CS 68.0, H-H in hydrogen ([H][H]) 104.1
ΔH = 187.1 - 172.1 = 15.0 kcal/mol

C=C(COC=CCl)c1ccco1 + hydrogen chloride (Cl) → C=C(COC=CCl)c1occc1Cl + hydrogen ([H][H])
Broken: C-H in C=C(COC=CCl)c1ccco1 120.6, Cl-H in hydrogen chloride (Cl) 103.0
Formed: C-Cl in C=C(COC=CCl)c1occc1Cl 99.2, H-H in hydrogen ([H][H]) 104.1
ΔH = 223.6 - 203.3 = 20.3 kcal/mol